## Tautomeric equilibria, computed (gas phase, 298.15 K, ±0.3 to 0.7 kcal/mol)

tautomer A: tautomer B, ΔH (A to B) (kcal/mol), ΔG (A to B) (kcal/mol)
COCOC(=O)C(O)C(N)=O: COCOC(=O)C(=O)C(N)O, 22.6, 21.6
COCOC(=O)C(O)C(N)=O: COCOC(=O)C(O)C(=N)O, 14.6, 14.5
COCOC(=O)C(O)C(N)=O: COCOC(O)C(=O)C(=N)O, 26.7, 26.7
COCOC(=O)C(O)C(N)=O: COCOC(O)C(=O)C(N)=O, 15.1, 15.7
COC(=O)CC(CO)C(=O)NC[N+](=O)[O-]: COC(O)=CC(CO)C(=O)NC[N+](=O)[O-], 25.7, 26.2
COC(=O)CC(CO)C(=O)NC[N+](=O)[O-]: COC(O)=CC(CO)C(O)=NC[N+](=O)[O-], 37.5, 38.7
COC(=O)CC(CO)C(=O)NC[N+](=O)[O-]: COC(=O)CC(CO)=C(O)NC[N+](=O)[O-], 21.9, 22.4
COC(=O)CC(CO)C(=O)NC[N+](=O)[O-]: COC(O)=CC(CO)=C(O)NC=[N+]([O-])O, 56.5, 56.3
COC(=O)C1CCN(F)C1: COC(O)=C1CCN(F)C1, 27.3, 26.8
N=CCC1CO1: NC=CC1CO1, -0.7, 0.0